## Computed electron affinities of radicals (gas phase, 298.15 K, machine-learned potential, ±0.02 eV)

| radical | anion | electron affinity (eV) |
| --- | --- | --- |
| [CH2]C(=O)C1CCC(=O)N1 | [CH2-]C(=O)C1CCC(=O)N1 | 2.426 |
| CC(=O)[C]1CCC(=O)N1 | CC(=O)[C-]1CCC(=O)N1 | 1.626 |
| CC(=O)C1C[CH]C(=O)N1 | CC(=O)C1C[CH-]C(=O)N1 | 1.790 |
| CC(=O)C1CCC(=O)[N]1 | CC(=O)C1CCC(=O)[N-]1 | 3.002 |
| CC#CCC([NH])C(F)F | CC#CCC([NH-])C(F)F | 1.367 |
| C[CH]C(=O)C=CCBr | C[CH-]C(=O)C=CCBr | 2.145 |
| [NH]CCc1ccncc1 | [NH-]CCc1ccncc1 | 1.164 |
| CC1CCC[N]CC1 | CC1CCC[N-]CC1 | 0.769 |